Calculated tautomeric equilibria (isolated molecules, 298.15 K, from a machine-learned potential, ±2 kJ/mol)

tautomer A: tautomer B | ΔH (A to B) (kJ/mol) | ΔG (A to B) (kJ/mol)
CSCC(=O)CS(C)(=O)=O: CSCC(O)=CS(C)(=O)=O | 20 | 23
CSCC(=O)CS(C)(=O)=O: CSC=C(O)CS(C)(=O)=O | 30 | 30
ON=Cc1cc(B(O)O)nnn1: O=NC=C1C=C(B(O)O)N=NN1 | 57 | 56
ON=Cc1cc(B(O)O)nnn1: O=NC=C1C=C(B(O)O)NN=N1 | 83 | 80
ON=Cc1cc(B(O)O)nnn1: ON=C=C1C=C(B(O)O)N=NN1 | 158 | 150
ON=Cc1cc(B(O)O)nnn1: O=NCc1cc(B(O)O)nnn1 | 66 | 60
NCC=CC(=O)CCc1ccccc1: NCC=CC(O)=CCc1ccccc1 | 43 | 42
CC(=O)OC(=O)COc1ccccc1: C=C(O)OC(=O)COc1ccccc1 | 85 | 88
CC(=O)OC(=O)COc1ccccc1: CC(=O)OC(O)=COc1ccccc1 | 72 | 69
CC(=O)OC(=O)COc1ccccc1: C=C(O)OC(O)=COc1ccccc1 | 178 | 176
N#CCNC(=S)NCl: N#CCNC(S)=NCl | 19 | 20
N#CCNC(=S)NCl: N#CCN=C(S)NCl | 51 | 50
CC(=O)OC1CCN(O)C(=O)C1: CC(=O)OC1C=C(O)N(O)CC1 | 90 | 90
CC(=O)OC1CCN(O)C(=O)C1: C=C(O)OC1C=C(O)N(O)CC1 | 204 | 208
CC(=O)OC1CCN(O)C(=O)C1: C=C(O)OC1CCN(O)C(=O)C1 | 114 | 116